## Deprotonation enthalpies (calculated, isolated molecules, 298.15 K, machine-learned potential, ±2 kJ/mol)

### OCCn1cc(F)cn1

{"ion_formed": "[O-]CCn1cc(F)cn1", "atom": "O", "deprotonation_enthalpy_kj_per_mol": 1513.7}

### O=c1cc(-c2ccco2)[nH]c(=O)[nH]1

{"ion_formed": "O=c1cc(-c2ccco2)[n-]c(=O)[nH]1", "atom": "N", "deprotonation_enthalpy_kj_per_mol": 1388.0}
{"ion_formed": "O=c1cc(-c2ccco2)[nH]c(=O)[n-]1", "atom": "N", "deprotonation_enthalpy_kj_per_mol": 1445.7}

### Nc1nccnn1

{"ion_formed": "[NH-]c1nccnn1", "atom": "N", "deprotonation_enthalpy_kj_per_mol": 1483.1}

### CC(C)(C)COC[N+](=O)[O-]

{"ion_formed": "CC(C)(C)CO[CH-][N+](=O)[O-]", "atom": "C", "deprotonation_enthalpy_kj_per_mol": 1489.0}

### C=CCCC(=S)OC[N+](=O)[O-]

{"ion_formed": "C=CCCC(=S)O[CH-][N+](=O)[O-]", "atom": "C", "deprotonation_enthalpy_kj_per_mol": 1444.7}

### COC(=O)C(N)O

{"ion_formed": "COC(=O)C(N)[O-]", "atom": "O", "deprotonation_enthalpy_kj_per_mol": 1520.4}
{"ion_formed": "COC(=O)[C-](N)O", "atom": "C", "deprotonation_enthalpy_kj_per_mol": 1568.9}
{"ion_formed": "COC(=O)C([NH-])O", "atom": "N", "deprotonation_enthalpy_kj_per_mol": 1573.4}

### COC(=O)C1CN(C2CC2)CCO1

{"ion_formed": "COC(=O)[C-]1CN(C2CC2)CCO1", "atom": "C", "deprotonation_enthalpy_kj_per_mol": 1550.3}

### CN(C)c1cc(C(N)=O)c(OCc2ccccc2)cn1

{"ion_formed": "CN(C)c1cc(C([NH-])=O)c(OCc2ccccc2)cn1", "atom": "N", "deprotonation_enthalpy_kj_per_mol": 1467.6}